## Bond dissociation enthalpy by substituent (calculated, gas phase, 298.15 K, from a machine-learned potential, ±2 kJ/mol)

substituent	molecule	product	bond dissociation enthalpy (kJ/mol)
acetyl	CC(=O)C(Cc1ccco1)N=O	CC(=O)[CH]N=O + [CH2]c1ccco1	173
dimethylamino	CN(C)C(Cc1ccco1)N=O	CN(C)[CH]N=O + [CH2]c1ccco1	171
4-fluorophenyl	O=NC(Cc1ccco1)c1ccc(F)cc1	O=N[CH]c1ccc(F)cc1 + [CH2]c1ccco1	176
phenoxy	O=NC(Cc1ccco1)Oc1ccccc1	O=N[CH]Oc1ccccc1 + [CH2]c1ccco1	199
4-aminophenyl	Nc1ccc(C(Cc2ccco2)N=O)cc1	Nc1ccc([CH]N=O)cc1 + [CH2]c1ccco1	167

substituent	molecule	product	bond dissociation enthalpy (kJ/mol)
phenoxy	N#CCC(C=O)Oc1ccccc1	N#CC[CH]Oc1ccccc1 + [CH]=O	325
vinyl	C=CC(C=O)CC#N	C=C[CH]CC#N + [CH]=O	287
H	N#CCCC=O	[CH2]CC#N + [CH]=O	353
4-pyridyl	N#CCC(C=O)c1ccncc1	N#CC[CH]c1ccncc1 + [CH]=O	301
acetamido	CC(=O)NC(C=O)CC#N	CC(=O)N[CH]CC#N + [CH]=O	324

substituent	molecule	product	bond dissociation enthalpy (kJ/mol)
formyl	COC(O)(Cl)CC=O	[CH2]OC(O)(Cl)CC=O + [H]	417
2-furyl	COC(O)(Cl)Cc1ccco1	[CH2]OC(O)(Cl)Cc1ccco1 + [H]	417
fluoro	COC(O)(Cl)CF	[CH2]OC(O)(Cl)CF + [H]	418
H	COC(C)(O)Cl	[CH2]OC(C)(O)Cl + [H]	415
trimethylsilyl	COC(O)(Cl)C[Si](C)(C)C	[CH2]OC(O)(Cl)C[Si](C)(C)C + [H]	412